# Enthalpies of isomers, computed (gas phase, 298.15 K)

## C10H17N5O5S2 (±1.3 kJ/mol)

| isomer | enthalpy above the lowest of these (kJ/mol) |
| --- | --- |
| CCO[C@H]1[C@H](S(C)(=O)=O)SCC[C@]1(N)/N=C/Oc1nnon1 | 0 |
| CCO[C@H]1[C@H](S(C)(=O)=O)SCC[C@]1(N)/N=C\Oc1nnon1 | 15 |
| CCO[C@H]1[C@@H](S(C)(=O)=O)SCC[C@]1(N)/N=C/Oc1nnon1 | 12 |
| CCO[C@H]1[C@H](S(C)(=O)=O)SCC[C@@]1(N)/N=C/Oc1nnon1 | 0 |

## C11H19NO3 (±3 kJ/mol)

| isomer | enthalpy above the lowest of these (kJ/mol) |
| --- | --- |
| CC(=O)N1CC[C@]2(CCO)OCCC[C@H]12 | 0 |
| CC(=O)N[C@H](CO)[C@@H]1C[C@H]2CC[C@H]2CO1 | 65 |
| C[C@H]([C@@H]1CCCOC1)[C@H]1O[C@@H]2NC[C@@H]2O1 | 168 |

## C5H7ClO4 (±1.9 kJ/mol)

| isomer | enthalpy above the lowest of these (kJ/mol) |
| --- | --- |
| O=C(O)C[C@H](CCl)C(=O)O | 3 |
| CC(=O)OC[C@H](Cl)C(=O)O | 53 |
| COC(=O)C[C@H](Cl)C(=O)O | 61 |
| O=C(O)CC(Cl)CC(=O)O | 0 |

## C6H14N2O2 (±0.8 kJ/mol)

| isomer | enthalpy above the lowest of these (kJ/mol) |
| --- | --- |
| CO/C(CN(C)C)=N\CO | 22 |
| CO/C(CN(C)C)=N/CO | 0 |

## C11H24N6O4 (±1.3 kJ/mol)

| isomer | enthalpy above the lowest of these (kJ/mol) |
| --- | --- |
| C/C(=N/O)[C@]12CCC[C@H](NO)[C@H]1N[C@@H](NO)[C@]2(CO)NN | 19 |
| C/C(=N/O)[C@]12CCC[C@H](NO)[C@H]1N[C@@H](NO)[C@@]2(CO)NN | 24 |
| C/C(=N/O)[C@]12CCC[C@@H](NO)[C@H]1N[C@@H](NO)[C@@]2(CO)NN | 0 |
| C/C(=N/O)[C@]12CCC[C@H](NO)[C@H]1N[C@H](NO)[C@]2(CO)NN | 15 |

## C7H13Cl (±0.8 kJ/mol)

| isomer | enthalpy above the lowest of these (kJ/mol) |
| --- | --- |
| C/C(=C/CCl)C(C)C | 1 |
| C/C(=C\CCl)C(C)C | 0 |

## C9H11F4N3O5S2 (±1.4 kJ/mol)

| isomer | enthalpy above the lowest of these (kJ/mol) |
| --- | --- |
| NC(=O)SCCC(=O)[C@]1(OC(F)(F)F)N[C@@](N)(F)[C@@H](C(=O)O)S1 | 0 |
| NC(=O)SCCC(=O)[C@]1(OC(F)(F)F)N[C@](N)(F)[C@H](C(=O)O)S1 | 6 |
| NC(=O)SCCC(=O)[C@]1(OC(F)(F)F)N[C@](N)(F)[C@@H](C(=O)O)S1 | 5 |
| NC(=O)SCCC(=O)[C@]1(OC(F)(F)F)N[C@@](N)(F)[C@H](C(=O)O)S1 | 12 |

## C12H20N2O2S (±1.1 kJ/mol)

| isomer | enthalpy above the lowest of these (kJ/mol) |
| --- | --- |
| O=C(O[C@H]1NCC[C@H]2NCCC[C@H]21)C1CSC1 | 16 |
| O=C(O[C@H]1NCC[C@H]2NCCC[C@@H]21)C1CSC1 | 0 |
| O=C(O[C@H]1NCC[C@@H]2NCCC[C@H]21)C1CSC1 | 0 |
| O=C(O[C@H]1NCC[C@@H]2NCCC[C@@H]21)C1CSC1 | 40 |